Computed reaction enthalpies from bond strengths (gas phase, 298.15 K, bond dissociation enthalpies in kcal/mol, ±0.5 kcal/mol)

C1=C(c2ccco2)C1C1CCC1 + hydrogen ([H][H]) → C1=CC1C1CCC1 + furan (c1ccoc1); broken C-C in C1=C(c2ccco2)C1C1CCC1 125.1, H-H in hydrogen ([H][H]) 104.1; formed C-H in C1=CC1C1CCC1 107.4, C-H in furan (c1ccoc1) 119.9; ΔH 229.2 - 227.3 = 1.9 kcal/mol